**Computed vibrations (isolated molecules, harmonic)**

C1CN[C@@H]2CCN[C@@]23NCC[C@H]3C1, C10H19N3

Vibrational wavenumbers, cm⁻¹: 52, 120, 144, 207, 223, 244, 274, 332, 346, 366, 414, 447, 484, 512, 568, 631, 698, 742, 771, 799, 838, 847, 854, 868, 876, 891, 911, 939, 957, 985, 991, 1016, 1026, 1034, 1061, 1071, 1096, 1113, 1124, 1147, 1164, 1178, 1195, 1214, 1230, 1247, 1261, 1271, 1284, 1293, 1307, 1319, 1324, 1332, 1361, 1364, 1372, 1377, 1389, 1401, 1417, 1450, 1478, 1483, 1485, 1488, 1494, 1498, 1508, 1509, 1518, 2936, 2952, 2998, 3025, 3039, 3046, 3054, 3059, 3072, 3076, 3076, 3077, 3101, 3111, 3128, 3130, 3484, 3507, 3538
Zero-point energy: 185.3 kcal/mol
Entropy at 298.15 K (vibrations below 60 cm^-1 counted as 60): 423.7 J/(mol K)
Rotational constants (GHz): 1.061, 0.931, 0.583

C1CN[C@@H]2CCN[C@]23NCC[C@@H]3C1, C10H19N3

Vibrational wavenumbers, cm⁻¹: 75, 123, 141, 180, 188, 242, 256, 297, 321, 343, 415, 463, 492, 533, 587, 667, 694, 729, 755, 760, 791, 816, 841, 854, 889, 902, 914, 952, 957, 980, 991, 1021, 1028, 1047, 1072, 1074, 1103, 1114, 1128, 1139, 1160, 1181, 1196, 1211, 1245, 1252, 1267, 1269, 1275, 1290, 1298, 1309, 1326, 1333, 1357, 1368, 1372, 1378, 1389, 1401, 1411, 1434, 1474, 1486, 1490, 1491, 1494, 1503, 1513, 1521, 1523, 2960, 2966, 3024, 3029, 3035, 3053, 3053, 3056, 3063, 3073, 3074, 3080, 3092, 3102, 3119, 3125, 3496, 3513, 3548
Zero-point energy: 185.2 kcal/mol
Entropy at 298.15 K (vibrations below 60 cm^-1 counted as 60): 425.8 J/(mol K)
Rotational constants (GHz): 1.056, 0.933, 0.619

C1CN[C@@H]2CCN[C@]23NCC[C@H]3C1, C10H19N3

Vibrational wavenumbers, cm⁻¹: 107, 136, 159, 187, 212, 223, 238, 270, 336, 344, 450, 496, 501, 558, 588, 617, 657, 680, 759, 764, 801, 812, 826, 851, 869, 916, 926, 937, 943, 973, 982, 1024, 1030, 1032, 1056, 1068, 1078, 1111, 1134, 1147, 1164, 1189, 1209, 1235, 1246, 1263, 1269, 1278, 1283, 1289, 1304, 1316, 1340, 1348, 1354, 1367, 1369, 1380, 1405, 1421, 1433, 1449, 1457, 1482, 1494, 1496, 1496, 1513, 1514, 1517, 1527, 2956, 3019, 3028, 3035, 3048, 3059, 3061, 3065, 3070, 3072, 3075, 3093, 3105, 3112, 3125, 3131, 3497, 3498, 3550
Zero-point energy: 185.6 kcal/mol
Entropy at 298.15 K (vibrations below 60 cm^-1 counted as 60): 421.0 J/(mol K)
Rotational constants (GHz): 1.054, 0.901, 0.647

CC#C/C(CCO)=N\C, C7H11NO

Vibrational wavenumbers, cm⁻¹: 13, 48, 77, 90, 151, 165, 207, 256, 285, 303, 354, 424, 504, 587, 599, 617, 688, 877, 932, 985, 1052, 1057, 1068, 1090, 1107, 1130, 1174, 1215, 1232, 1275, 1399, 1403, 1419, 1438, 1449, 1463, 1489, 1490, 1497, 1503, 1509, 1678, 2290, 3020, 3027, 3035, 3051, 3077, 3101, 3107, 3116, 3127, 3129, 3742
Zero-point energy: 106.0 kcal/mol
Entropy at 298.15 K (vibrations below 60 cm^-1 counted as 60): 434.7 J/(mol K)
Rotational constants (GHz): 2.841, 0.825, 0.667

CC(C)[C@@H](F)Cc1ccc(N)cc1, C11H16FN

Vibrational wavenumbers, cm⁻¹: 28, 52, 62, 100, 154, 209, 226, 234, 268, 272, 305, 332, 339, 392, 407, 417, 491, 521, 551, 612, 638, 653, 727, 770, 800, 830, 836, 863, 918, 931, 952, 969, 973, 983, 1011, 1034, 1085, 1117, 1125, 1142, 1146, 1199, 1213, 1221, 1237, 1305, 1314, 1336, 1345, 1357, 1367, 1388, 1406, 1414, 1427, 1472, 1492, 1499, 1504, 1516, 1523, 1561, 1633, 1658, 1676, 3035, 3036, 3042, 3043, 3054, 3106, 3111, 3116, 3120, 3123, 3163, 3167, 3180, 3184, 3568, 3669
Zero-point energy: 157.6 kcal/mol
Entropy at 298.15 K (vibrations below 60 cm^-1 counted as 60): 477.1 J/(mol K)
Rotational constants (GHz): 1.620, 0.390, 0.372